# Reaction energies, calculated (gas phase, 298.15 K, ±0.8 kcal/mol)

reaction: type, heat of reaction (kcal/mol)
COCOC(=O)C(O)C(=O)OC + O → CO + COCOC(=O)C(O)C(=O)O: hydrolysis of the C(=O)-O bond, 3.5
COCOC(=O)C(O)C(=O)OC + C → COC(=O)C(C)O + COCOC=O: exchange of groups with methane, 4.5
COCOC(=O)C(O)C(=O)OC + C → COC(C)=O + COCOC(=O)CO: exchange of groups with methane, 0.3
COCOC(=O)C(O)C(=O)OC + ClCl → COCOC(=O)C(O)C(=O)OCCl + Cl: chlorination of a saturated carbon, -27.6
C=CC(OCC=Cc1ccco1)C(=O)O → C=CCOCC=Cc1ccco1 + O=C=O: loss of carbon dioxide, -7.7
C=CC(OCC=Cc1ccco1)C(=O)O + C=CC=C → C=CC(OCC1CC=CCC1c1ccco1)C(=O)O: Diels-Alder reaction with 1,3-butadiene, -38.4
C=CC(OCC=Cc1ccco1)C(=O)O + O[N+](=O)[O-] → C=CC(OCC=Cc1ccc([N+](=O)[O-])o1)C(=O)O + O: nitration of the aromatic ring with nitric acid, -25.4
C=CC(OCC=Cc1ccco1)C(=O)O + ClCl → C=CC(OC(Cl)C=Cc1ccco1)C(=O)O + Cl: chlorination of a saturated carbon, -32.0
CS(=O)(=O)c1ccnc(C2CC2)c1 + [H][H] → CCCc1cc(S(C)(=O)=O)ccn1: opening of the three-membered ring with hydrogen, -34.1
CS(=O)(=O)c1ccnc(C2CC2)c1 + ClCl → CS(=O)(=O)c1ccnc(C2(Cl)CC2)c1 + Cl: chlorination of a saturated carbon, -27.6
CS(=O)(=O)c1ccnc(C2CC2)c1 + ClCl → CS(=O)(=O)c1ccnc(C2CC2Cl)c1 + Cl: chlorination of a saturated carbon, -27.8
CS(=O)(=O)c1ccnc(C2CC2)c1 + [H][H] → CC(C)c1cc(S(C)(=O)=O)ccn1: opening of the three-membered ring with hydrogen, -35.4